Computed torsional profiles (isolated molecules, the rest relaxed at each angle, atoms numbered as in the SMILES, hydrogens last, from a machine-learned potential, ±0.4 kJ/mol)

**C[C@@H](N)c1ccco1**

{"c1_c2_c4_c5_angle_degrees": -150, "energy_kj_per_mol": 8.2}
{"c1_c2_c4_c5_angle_degrees": -120, "energy_kj_per_mol": 1.0}
{"c1_c2_c4_c5_angle_degrees": -90, "energy_kj_per_mol": 0.9}
{"c1_c2_c4_c5_angle_degrees": -60, "energy_kj_per_mol": 5.9}
{"c1_c2_c4_c5_angle_degrees": -30, "energy_kj_per_mol": 4.3}
{"c1_c2_c4_c5_angle_degrees": 0, "energy_kj_per_mol": 1.5}
{"c1_c2_c4_c5_angle_degrees": 30, "energy_kj_per_mol": 5.1}
{"c1_c2_c4_c5_angle_degrees": 60, "energy_kj_per_mol": 12.8}
{"c1_c2_c4_c5_angle_degrees": 90, "energy_kj_per_mol": 9.0}
{"c1_c2_c4_c5_angle_degrees": 120, "energy_kj_per_mol": 4.4}
{"c1_c2_c4_c5_angle_degrees": 150, "energy_kj_per_mol": 6.1}
{"c1_c2_c4_c5_angle_degrees": 180, "energy_kj_per_mol": 11.9}

**COc1ccc([C@@H]2C=CCCC2)cc1**

{"c5_c6_c7_c8_angle_degrees": -150, "energy_kj_per_mol": 0.6}
{"c5_c6_c7_c8_angle_degrees": -120, "energy_kj_per_mol": 1.2}
{"c5_c6_c7_c8_angle_degrees": -90, "energy_kj_per_mol": 5.6}
{"c5_c6_c7_c8_angle_degrees": -60, "energy_kj_per_mol": 7.4}
{"c5_c6_c7_c8_angle_degrees": -30, "energy_kj_per_mol": 14.0}
{"c5_c6_c7_c8_angle_degrees": 0, "energy_kj_per_mol": 8.7}
{"c5_c6_c7_c8_angle_degrees": 30, "energy_kj_per_mol": 1.2}
{"c5_c6_c7_c8_angle_degrees": 60, "energy_kj_per_mol": 0.7}
{"c5_c6_c7_c8_angle_degrees": 90, "energy_kj_per_mol": 6.1}
{"c5_c6_c7_c8_angle_degrees": 120, "energy_kj_per_mol": 8.2}
{"c5_c6_c7_c8_angle_degrees": 150, "energy_kj_per_mol": 13.7}
{"c5_c6_c7_c8_angle_degrees": 180, "energy_kj_per_mol": 7.4}

**C=CCc1ccc(F)cc1**

{"c1_c2_c3_c4_angle_degrees": -150, "energy_kj_per_mol": 4.9}
{"c1_c2_c3_c4_angle_degrees": -120, "energy_kj_per_mol": 0.2}
{"c1_c2_c3_c4_angle_degrees": -90, "energy_kj_per_mol": 5.3}
{"c1_c2_c3_c4_angle_degrees": -60, "energy_kj_per_mol": 11.4}
{"c1_c2_c3_c4_angle_degrees": -30, "energy_kj_per_mol": 4.5}
{"c1_c2_c3_c4_angle_degrees": 0, "energy_kj_per_mol": 0.0}
{"c1_c2_c3_c4_angle_degrees": 30, "energy_kj_per_mol": 4.5}
{"c1_c2_c3_c4_angle_degrees": 60, "energy_kj_per_mol": 11.4}
{"c1_c2_c3_c4_angle_degrees": 90, "energy_kj_per_mol": 5.3}
{"c1_c2_c3_c4_angle_degrees": 120, "energy_kj_per_mol": 0.2}
{"c1_c2_c3_c4_angle_degrees": 150, "energy_kj_per_mol": 4.9}
{"c1_c2_c3_c4_angle_degrees": 180, "energy_kj_per_mol": 10.2}